Conformers of NC(=O)CC(=O)[C@@H](O)c1ccc(F)cc1, computed (isolated molecules, atoms numbered as in the SMILES, hydrogens last, ±0.4 kJ/mol)

conformer  shape                                                                                                                                                     relative energy (kJ/mol)
1          H16-N1-C2-O3 3°; N1-C2-C4-C5 132°; C2-C4-C5-O6 -92°; C4-C5-C7-O8 -24°; C5-C7-O8-H21 -45°; hydrogen bond O8-H···O3 1.84 Å                                  0.00
2          H16-N1-C2-O3 -8°; N1-C2-C4-C5 -41°; C2-C4-C5-O6 39°; C4-C5-C7-O8 -180°; C5-C7-O8-H21 -4°; hydrogen bond N1-H···O6 2.04 Å; hydrogen bond O8-H···O6 1.98 Å  1.35
3          H16-N1-C2-O3 173°; N1-C2-C4-C5 49°; C2-C4-C5-O6 -69°; C4-C5-C7-O8 178°; C5-C7-O8-H21 -1°; hydrogen bond N1-H···O6 2.20 Å; hydrogen bond O8-H···O6 2.00 Å  1.80
4          H16-N1-C2-O3 -4°; N1-C2-C4-C5 -103°; C2-C4-C5-O6 109°; C4-C5-C7-O8 176°; C5-C7-O8-H21 -1°; hydrogen bond O8-H···O6 1.98 Å                                 2.49
5          H16-N1-C2-O3 -174°; N1-C2-C4-C5 -100°; C2-C4-C5-O6 123°; C4-C5-C7-O8 -28°; C5-C7-O8-H21 65°; hydrogen bond O8-H···O3 1.85 Å                               2.95